Conformers (calculated, gas phase, atoms numbered as in the SMILES, hydrogens last, ±0.4 kJ/mol):

CO[C@@H]1NC(=O)[C@H]1C(=O)O

{"conformer": "1", "shape": "C1-O2-C3-N4 -76°; C5-C7-C8-O9 80°; C7-C8-O10-H17 176°", "energy_above_the_lowest_kj_per_mol": 0.0}
{"conformer": "2", "shape": "C1-O2-C3-N4 -179°; C5-C7-C8-O9 78°; C7-C8-O10-H17 176°", "energy_above_the_lowest_kj_per_mol": 1.0}
{"conformer": "3", "shape": "C1-O2-C3-N4 53°; C5-C7-C8-O9 77°; C7-C8-O10-H17 176°", "energy_above_the_lowest_kj_per_mol": 2.7}

O=C(O)[C@H]1CC[C@@H]([N+](=O)[O-])CC1

{"conformer": "1", "shape": "O1-C2-O3-H13 0°; O1-C2-C4-C5 -135°; C6-C7-N8-O9 55°; C2 on C4 axial; N8 on C7 equatorial", "energy_above_the_lowest_kj_per_mol": 0.0}
{"conformer": "2", "shape": "O1-C2-O3-H13 -1°; O1-C2-C4-C5 -11°; C6-C7-N8-O9 91°", "energy_above_the_lowest_kj_per_mol": 19.0}
{"conformer": "3", "shape": "O1-C2-O3-H13 1°; O1-C2-C4-C5 137°; C6-C7-N8-O9 90°", "energy_above_the_lowest_kj_per_mol": 23.6}
{"conformer": "4", "shape": "O1-C2-O3-H13 1°; O1-C2-C4-C5 -112°; C6-C7-N8-O9 58°", "energy_above_the_lowest_kj_per_mol": 24.2}

CC(C)(O)CCc1ccccc1

{"conformer": "1", "shape": "C1-C2-O4-H19 67°; C1-C2-C5-C6 -50°; C2-C5-C6-C7 -62°; C5-C6-C7-C8 117°", "energy_above_the_lowest_kj_per_mol": 0.0}
{"conformer": "2", "shape": "C1-C2-O4-H19 61°; C1-C2-C5-C6 177°; C2-C5-C6-C7 -174°; C5-C6-C7-C8 -94°", "energy_above_the_lowest_kj_per_mol": 0.1}
{"conformer": "3", "shape": "C1-C2-O4-H19 -61°; C1-C2-C5-C6 180°; C2-C5-C6-C7 176°; C5-C6-C7-C8 -92°", "energy_above_the_lowest_kj_per_mol": 0.3}
{"conformer": "4", "shape": "C1-C2-O4-H19 -171°; C1-C2-C5-C6 -176°; C2-C5-C6-C7 178°; C5-C6-C7-C8 92°", "energy_above_the_lowest_kj_per_mol": 1.6}
{"conformer": "5", "shape": "C1-C2-O4-H19 58°; C1-C2-C5-C6 62°; C2-C5-C6-C7 -79°; C5-C6-C7-C8 125°", "energy_above_the_lowest_kj_per_mol": 4.9}

COc1ccc(COC(=O)OC[C@@H]2CO2)cc1

{"conformer": "1", "shape": "C1-O2-C3-C4 0°; C5-C6-C7-O8 -101°; C6-C7-O8-C9 80°; C7-O8-C9-O10 6°; O8-C9-O11-C12 180°", "energy_above_the_lowest_kj_per_mol": 0.0}
{"conformer": "2", "shape": "C1-O2-C3-C4 -179°; C5-C6-C7-O8 -77°; C6-C7-O8-C9 -82°; C7-O8-C9-O10 -4°; O8-C9-O11-C12 178°", "energy_above_the_lowest_kj_per_mol": 0.9}
{"conformer": "3", "shape": "C1-O2-C3-C4 180°; C5-C6-C7-O8 78°; C6-C7-O8-C9 82°; C7-O8-C9-O10 5°; O8-C9-O11-C12 -179°", "energy_above_the_lowest_kj_per_mol": 1.2}
{"conformer": "4", "shape": "C1-O2-C3-C4 1°; C5-C6-C7-O8 -77°; C6-C7-O8-C9 -81°; C7-O8-C9-O10 -5°; O8-C9-O11-C12 -179°", "energy_above_the_lowest_kj_per_mol": 1.3}
{"conformer": "5", "shape": "C1-O2-C3-C4 -1°; C5-C6-C7-O8 103°; C6-C7-O8-C9 -176°; C7-O8-C9-O10 1°; O8-C9-O11-C12 -177°", "energy_above_the_lowest_kj_per_mol": 3.3}

CN(C)[C@@H]1C[C@@H]1O[C@@]12CCC[C@H]1CCN2

{"conformer": "1", "shape": "C1-N2-C4-C5 -86°; C5-C6-O7-C8 91°; C6-O7-C8-C9 78°", "energy_above_the_lowest_kj_per_mol": 0.0}
{"conformer": "2", "shape": "C1-N2-C4-C5 149°; C5-C6-O7-C8 59°; C6-O7-C8-C9 46°", "energy_above_the_lowest_kj_per_mol": 4.7}
{"conformer": "3", "shape": "C1-N2-C4-C5 -86°; C5-C6-O7-C8 106°; C6-O7-C8-C9 82°", "energy_above_the_lowest_kj_per_mol": 9.6}
{"conformer": "4", "shape": "C1-N2-C4-C5 167°; C5-C6-O7-C8 -151°; C6-O7-C8-C9 115°", "energy_above_the_lowest_kj_per_mol": 10.5}

CN(C)[C@@H]1C[C@@H]1O[C@]12CCC[C@@H]1CCN2

{"conformer": "1", "shape": "C1-N2-C4-C5 -67°; C5-C6-O7-C8 -141°; C6-O7-C8-C9 -39°; hydrogen bond N15-H···N2 2.16 Å", "energy_above_the_lowest_kj_per_mol": 0.0}
{"conformer": "2", "shape": "C1-N2-C4-C5 150°; C5-C6-O7-C8 100°; C6-O7-C8-C9 -71°", "energy_above_the_lowest_kj_per_mol": 2.0}